Calculated positions (Å) and forces (eV/Å, ±0.009), a distorted molecule. Atoms in the order of the SMILES, hydrogens last

# CC#CCOCOC[Si](C)(C)C

Energy above the relaxed shape: 8.72 eV

atom x y z Fx Fy Fz
C1 -5.39 0.11 -1.47 2.17 -4.01 5.39
C2 -3.98 0.11 -1.61 7.24 0.68 -1.09
C3 -2.71 0.20 -1.78 -5.05 0.19 -0.08
C4 -1.28 0.30 -2.19 0.20 -0.79 0.30
O5 -0.67 -0.98 -2.04 -0.74 -0.40 -1.56
C6 -0.72 -1.60 -0.56 -9.89 -14.44 -16.45
O7 -0.13 -0.91 0.04 13.00 12.81 14.29
C8 1.39 -0.90 -0.14 -2.41 1.34 5.15
Si9 2.02 0.25 1.29 2.89 -0.09 -0.04
C10 1.50 2.03 0.95 -9.10 -12.75 -10.31
C11 3.98 0.19 0.96 -1.29 3.74 4.24
C12 1.77 -0.42 3.11 -5.86 1.81 -6.47
H13 -5.83 -0.12 -2.30 -2.55 -1.93 -5.20
H14 -5.74 1.01 -1.26 -1.43 3.82 1.68
H15 -5.68 -0.71 -0.66 0.21 1.89 -1.48
H16 -1.11 0.73 -3.24 -0.53 -0.96 1.50
H17 -0.73 0.94 -1.50 -0.27 0.70 0.11
H18 -1.82 -1.74 -0.42 0.81 0.09 0.54
H19 -0.15 -2.62 -1.03 -1.72 1.73 1.71
H20 1.81 -1.83 0.13 0.01 -1.48 -0.66
H21 1.56 -0.45 -1.02 0.80 0.81 -3.36
H22 1.76 2.55 1.56 5.31 11.15 12.29
H23 0.28 1.88 1.05 2.73 0.70 -0.19
H24 1.64 2.33 -0.05 0.50 0.42 -1.23
H25 4.16 0.59 0.04 0.58 0.62 -2.64
H26 4.59 1.05 1.70 -1.83 -2.58 -1.73
H27 4.43 -0.73 1.12 1.00 -1.81 0.20
H28 0.64 -0.40 3.17 0.96 -0.63 0.23
H29 2.02 0.27 3.73 2.23 4.17 4.01
H30 2.14 -1.31 3.24 2.02 -4.79 0.86